Reaction thermochemistry (calculated, isolated molecules, 298.15 K, ±2 to 5 kJ/mol)

reaction                                                                          type                                          ΔH (kJ/mol)
CC(=O)C(F)F + ClCl -> O=C(CCl)C(F)F + Cl                                          chlorination of a saturated carbon            -94
CSC(C)CN + ClCl -> CSC(C)(Cl)CN + Cl                                              chlorination of a saturated carbon            -133
CC(=O)NC=[O+][O-] + C -> CC + O=CNC=[O+][O-]                                      exchange of groups with methane               47
C#CCC#CCCO + C -> C#CCC#C + CCCO                                                  exchange of groups with methane               34
C=C(C)c1ccccc1 + Br -> CC(C)(Br)c1ccccc1                                          addition of hydrogen bromide to the C=C bond  -68
O=C1CCC(C(F)(F)F)O1 + C -> CC1CCC(=O)O1 + FC(F)F                                  exchange of groups with methane               15
CC(C)(C)CN=C=S + C -> CC(C)(C)C + CN=C=S                                          exchange of groups with methane               22
C=CCNS(=O)(=O)Cc1ccccc1 + ClCl -> C=CCNS(=O)(=O)Cc1ccc(Cl)cc1 + Cl                chlorination of the aromatic ring             -122
CSCOC(=O)C(N)S(C)(=O)=O + C -> CC(N)S(C)(=O)=O + CSCOC=O                          exchange of groups with methane               34
N#Cc1ccc2ccc(-c3ccccc3)cc2n1 + O -> NC(=O)c1ccc2ccc(-c3ccccc3)cc2n1               addition of water to the C≡N bond             -103
COc1ncncc1C(C)c1cncc2nnc(O)cc12 + ClCl -> CC(c1cncnc1OCCl)c1cncc2nnc(O)cc12 + Cl  chlorination of a saturated carbon            -117
CN(C)CNC(=O)c1cccc(CN)c1 + ClCl -> CN(C)C(Cl)NC(=O)c1cccc(CN)c1 + Cl              chlorination of a saturated carbon            -138